## Conformers (computed, gas phase, atoms numbered as in the SMILES, hydrogens last, ±0.4 kJ/mol)

### O=C(O[C@@H]1CC[C@@H]2OCC[C@@H]2CN1)N1CC[C@@H](O)C1

{"conformer": "1", "shape": "O1-C2-O3-C4 2°; C2-O3-C4-C5 -167°; O1-C2-N14-C15 4°; C16-C17-O18-H39 -171°", "delta_e_kj_per_mol": 0.0}
{"conformer": "2", "shape": "O1-C2-O3-C4 -4°; C2-O3-C4-C5 -166°; O1-C2-N14-C15 -175°; C16-C17-O18-H39 170°; hydrogen bond N13-H···O1 2.22 Å", "delta_e_kj_per_mol": 4.3}
{"conformer": "3", "shape": "O1-C2-O3-C4 2°; C2-O3-C4-C5 -171°; O1-C2-N14-C15 -170°; C16-C17-O18-H39 170°; hydrogen bond N13-H···O1 2.26 Å", "delta_e_kj_per_mol": 6.1}
{"conformer": "4", "shape": "O1-C2-O3-C4 2°; C2-O3-C4-C5 -171°; O1-C2-N14-C15 -180°; C16-C17-O18-H39 69°; hydrogen bond N13-H···O1 2.25 Å", "delta_e_kj_per_mol": 8.7}
{"conformer": "5", "shape": "O1-C2-O3-C4 -4°; C2-O3-C4-C5 -82°; O1-C2-N14-C15 172°; C16-C17-O18-H39 -73°", "delta_e_kj_per_mol": 9.7}

### O=C(O[C@@H]1CC[C@@H]2OCC[C@H]2CN1)N1CC[C@@H](O)C1

{"conformer": "1", "shape": "O1-C2-O3-C4 3°; C2-O3-C4-C5 -165°; O1-C2-N14-C15 -177°; C16-C17-O18-H39 173°", "delta_e_kj_per_mol": 0.0}
{"conformer": "2", "shape": "O1-C2-O3-C4 1°; C2-O3-C4-C5 -165°; O1-C2-N14-C15 -7°; C16-C17-O18-H39 65°", "delta_e_kj_per_mol": 3.7}
{"conformer": "3", "shape": "O1-C2-O3-C4 0°; C2-O3-C4-C5 -166°; O1-C2-N14-C15 -177°; C16-C17-O18-H39 -64°", "delta_e_kj_per_mol": 11.2}
{"conformer": "4", "shape": "O1-C2-O3-C4 -3°; C2-O3-C4-C5 -79°; O1-C2-N14-C15 -6°; C16-C17-O18-H39 65°", "delta_e_kj_per_mol": 12.2}
{"conformer": "5", "shape": "O1-C2-O3-C4 -3°; C2-O3-C4-C5 -85°; O1-C2-N14-C15 175°; C16-C17-O18-H39 71°", "delta_e_kj_per_mol": 12.6}

### O=C(O[C@@H]1CC[C@@H]2OCC[C@H]2CN1)N1CC[C@H](O)C1

{"conformer": "1", "shape": "O1-C2-O3-C4 2°; C2-O3-C4-C5 -165°; O1-C2-N14-C15 172°; C16-C17-O18-H39 -170°", "delta_e_kj_per_mol": 0.0}
{"conformer": "2", "shape": "O1-C2-O3-C4 -5°; C2-O3-C4-C5 -75°; O1-C2-N14-C15 4°; C16-C17-O18-H39 -173°", "delta_e_kj_per_mol": 9.1}
{"conformer": "3", "shape": "O1-C2-O3-C4 -1°; C2-O3-C4-C5 -168°; O1-C2-N14-C15 -1°; C16-C17-O18-H39 61°", "delta_e_kj_per_mol": 10.4}
{"conformer": "4", "shape": "O1-C2-O3-C4 7°; C2-O3-C4-C5 -165°; O1-C2-N14-C15 178°; C16-C17-O18-H39 63°", "delta_e_kj_per_mol": 11.6}
{"conformer": "5", "shape": "O1-C2-O3-C4 5°; C2-O3-C4-C5 -166°; O1-C2-N14-C15 178°; C16-C17-O18-H39 62°", "delta_e_kj_per_mol": 11.8}